## Computed conformers (gas phase, atoms numbered as in the SMILES, hydrogens last, ±0.1 kcal/mol)

### C[C@@H](O[C@@H]1[C@@H](C#N)OCO[C@@H]1CO)/C(F)=N/O

conformer: shape | ΔE (kcal/mol)
1: C1-C2-O3-C4 -170°; C2-O3-C4-C5 -107°; O10-C11-C12-O13 -174°; C11-C12-O13-H29 -170°; C1-C2-C14-F15 -52°; O3 on C4 axial; C6 on C5 axial; C12 on C11 equatorial | 0.00
2: C1-C2-O3-C4 -94°; C2-O3-C4-C5 -86°; O10-C11-C12-O13 64°; C11-C12-O13-H29 -59°; C1-C2-C14-F15 174°; O3 on C4 axial; C6 on C5 axial; C12 on C11 equatorial | 1.94
3: C1-C2-O3-C4 -102°; C2-O3-C4-C5 -90°; O10-C11-C12-O13 180°; C11-C12-O13-H29 -175°; C1-C2-C14-F15 174°; O3 on C4 axial; C6 on C5 axial; C12 on C11 equatorial | 2.11
4: C1-C2-O3-C4 -167°; C2-O3-C4-C5 -130°; O10-C11-C12-O13 -178°; C11-C12-O13-H29 -161°; C1-C2-C14-F15 64°; O3 on C4 axial; C6 on C5 axial; C12 on C11 equatorial | 2.38
5: C1-C2-O3-C4 -166°; C2-O3-C4-C5 -140°; O10-C11-C12-O13 -57°; C11-C12-O13-H29 48°; C1-C2-C14-F15 -53° | 4.29

### C[C@@H](O[C@@H]1[C@H](C#N)OCO[C@@H]1CO)/C(F)=N\O

1: C1-C2-O3-C4 -170°; C2-O3-C4-C5 -142°; O10-C11-C12-O13 62°; C11-C12-O13-H29 -56°; C1-C2-C14-F15 -43°; O3 on C4 axial; C6 on C5 equatorial; C12 on C11 equatorial | 0.00
2: C1-C2-O3-C4 -161°; C2-O3-C4-C5 -134°; O10-C11-C12-O13 178°; C11-C12-O13-H29 -173°; C1-C2-C14-F15 -45°; O3 on C4 axial; C6 on C5 equatorial; C12 on C11 equatorial | 1.02
3: C1-C2-O3-C4 -88°; C2-O3-C4-C5 -101°; O10-C11-C12-O13 63°; C11-C12-O13-H29 -60°; C1-C2-C14-F15 -79°; O3 on C4 axial; C6 on C5 equatorial; C12 on C11 equatorial | 1.61
4: C1-C2-O3-C4 -105°; C2-O3-C4-C5 70°; O10-C11-C12-O13 63°; C11-C12-O13-H29 -62°; C1-C2-C14-F15 -66°; O3 on C4 axial; C6 on C5 equatorial; C12 on C11 equatorial | 1.93

### C[C@@H](O[C@@H]1[C@H](CO)OCO[C@@H]1C#N)/C(F)=N\O

1: C1-C2-O3-C4 -164°; C2-O3-C4-C5 -140°; C4-C5-C6-O7 64°; C5-C6-O7-H26 -138°; C1-C2-C14-F15 -59°; O3 on C4 axial; C6 on C5 equatorial; C12 on C11 equatorial | 0.00
2: C1-C2-O3-C4 -103°; C2-O3-C4-C5 -109°; C4-C5-C6-O7 59°; C5-C6-O7-H26 -131°; C1-C2-C14-F15 -61°; O3 on C4 axial; C6 on C5 equatorial; C12 on C11 equatorial; hydrogen bond O7-H···O17 1.97 Å | 1.44
3: C1-C2-O3-C4 -159°; C2-O3-C4-C5 -140°; C4-C5-C6-O7 65°; C5-C6-O7-H26 -120°; C1-C2-C14-F15 122°; O3 on C4 axial; C6 on C5 equatorial; C12 on C11 equatorial; hydrogen bond O7-H···N16 2.28 Å | 2.54
4: C1-C2-O3-C4 -165°; C2-O3-C4-C5 -142°; C4-C5-C6-O7 63°; C5-C6-O7-H26 -144°; C1-C2-C14-F15 -59° | 3.01
5: C1-C2-O3-C4 -160°; C2-O3-C4-C5 -140°; C4-C5-C6-O7 175°; C5-C6-O7-H26 60°; C1-C2-C14-F15 121°; O3 on C4 axial; C6 on C5 equatorial; C12 on C11 equatorial | 3.43

### C[C@@H](O[C@@H]1C[C@@H](Cc2conn2)CCS1)S(N)(=O)=O

1: C1-C2-O3-C4 -144°; C2-O3-C4-C5 -167°; C5-C6-C7-C8 -172°; C6-C7-C8-C9 96°; C1-C2-S16-N17 -62°; O3 on C4 axial; C7 on C6 equatorial | 0.00
2: C1-C2-O3-C4 -112°; C2-O3-C4-C5 -78°; C5-C6-C7-C8 63°; C6-C7-C8-C9 100°; C1-C2-S16-N17 -70°; O3 on C4 axial; C7 on C6 equatorial | 3.25
3: C1-C2-O3-C4 -147°; C2-O3-C4-C5 -158°; C5-C6-C7-C8 -172°; C6-C7-C8-C9 95°; C1-C2-S16-N17 -56°; O3 on C4 equatorial; C7 on C6 axial | 3.41
4: C1-C2-O3-C4 -146°; C2-O3-C4-C5 -162°; C5-C6-C7-C8 75°; C6-C7-C8-C9 -96°; C1-C2-S16-N17 70°; O3 on C4 equatorial; C7 on C6 axial | 4.50
5: C1-C2-O3-C4 -149°; C2-O3-C4-C5 -171°; C5-C6-C7-C8 -56°; C6-C7-C8-C9 114°; C1-C2-S16-N17 69° | 5.19

### C[C@@H](O[C@H]1C[C@@H](Cc2conn2)CCS1)S(N)(=O)=O

1: C1-C2-O3-C4 -102°; C2-O3-C4-C5 160°; C5-C6-C7-C8 -173°; C6-C7-C8-C9 -126°; C1-C2-S16-N17 -175°; O3 on C4 equatorial; C7 on C6 equatorial | 0.00
2: C1-C2-O3-C4 -102°; C2-O3-C4-C5 163°; C5-C6-C7-C8 -174°; C6-C7-C8-C9 93°; C1-C2-S16-N17 -175°; O3 on C4 equatorial; C7 on C6 equatorial | 0.69
3: C1-C2-O3-C4 -169°; C2-O3-C4-C5 118°; C5-C6-C7-C8 61°; C6-C7-C8-C9 93°; C1-C2-S16-N17 -72°; O3 on C4 equatorial; C7 on C6 equatorial | 1.30
4: C1-C2-O3-C4 -156°; C2-O3-C4-C5 116°; C5-C6-C7-C8 67°; C6-C7-C8-C9 -93°; C1-C2-S16-N17 178°; O3 on C4 equatorial; C7 on C6 equatorial | 2.06
5: C1-C2-O3-C4 -144°; C2-O3-C4-C5 96°; C5-C6-C7-C8 60°; C6-C7-C8-C9 94°; C1-C2-S16-N17 -174°; O3 on C4 equatorial; C7 on C6 equatorial | 2.35

### C[C@@H](O[C@H]1C[C@H](Cc2conn2)CCS1)S(N)(=O)=O

1: C1-C2-O3-C4 -154°; C2-O3-C4-C5 74°; C5-C6-C7-C8 47°; C6-C7-C8-C9 -115°; C1-C2-S16-N17 65°; O3 on C4 equatorial; C7 on C6 axial | 0.00
2: C1-C2-O3-C4 45°; C2-O3-C4-C5 138°; C5-C6-C7-C8 172°; C6-C7-C8-C9 123°; C1-C2-S16-N17 171°; O3 on C4 equatorial; C7 on C6 axial | 0.23
3: C1-C2-O3-C4 -159°; C2-O3-C4-C5 121°; C5-C6-C7-C8 176°; C6-C7-C8-C9 -91°; C1-C2-S16-N17 174°; O3 on C4 equatorial; C7 on C6 axial | 0.95
4: C1-C2-O3-C4 56°; C2-O3-C4-C5 135°; C5-C6-C7-C8 173°; C6-C7-C8-C9 120°; C1-C2-S16-N17 68°; O3 on C4 equatorial; C7 on C6 axial | 1.33